**Conformers, computed (gas phase, atoms numbered as in the SMILES, hydrogens last, machine-learned potential, ±0.4 kJ/mol)**

**C#C[C@]1(C)CCC[C@@H](O)[C@@H]1S(=O)(=O)NCC**

conformer: shape | energy above the lowest (kJ/mol)
- 1: C7-C8-O9-H28 166°; C8-C10-S11-O12 42°; C10-S11-N14-C15 75°; S11-N14-C15-C16 149°; C2 on C3 axial; C4 on C3 equatorial; O9 on C8 equatorial; S11 on C10 equatorial; hydrogen bond O9-H···O12 1.81 Å | 0.0
- 2: C7-C8-O9-H28 163°; C8-C10-S11-O12 -172°; C10-S11-N14-C15 143°; S11-N14-C15-C16 70°; C2 on C3 axial; C4 on C3 equatorial; O9 on C8 equatorial; S11 on C10 equatorial; hydrogen bond O9-H···O13 1.89 Å | 5.3
- 3: C7-C8-O9-H28 164°; C8-C10-S11-O12 -173°; C10-S11-N14-C15 156°; S11-N14-C15-C16 -180°; C2 on C3 axial; C4 on C3 equatorial; O9 on C8 equatorial; S11 on C10 equatorial; hydrogen bond O9-H···O13 1.89 Å | 6.4
- 4: C7-C8-O9-H28 -74°; C8-C10-S11-O12 -35°; C10-S11-N14-C15 71°; S11-N14-C15-C16 171°; C2 on C3 axial; C4 on C3 equatorial; O9 on C8 equatorial; S11 on C10 equatorial; hydrogen bond N14-H···O9 2.12 Å | 7.6
- 5: C7-C8-O9-H28 -178°; C8-C10-S11-O12 -107°; C10-S11-N14-C15 -97°; S11-N14-C15-C16 76°; C2 on C3 axial; C4 on C3 equatorial; O9 on C8 equatorial; S11 on C10 equatorial; hydrogen bond O9-H···O13 1.86 Å | 9.4

**CC(=O)OCSC(=O)CP(C)C**

- 1: C1-C2-O4-C5 176°; C2-O4-C5-S6 -77°; O4-C5-S6-C7 -85°; C5-S6-C7-O8 -7°; S6-C7-C9-P10 -103° | 0.0
- 2: C1-C2-O4-C5 177°; C2-O4-C5-S6 -175°; O4-C5-S6-C7 81°; C5-S6-C7-O8 5°; S6-C7-C9-P10 103° | 6.5
- 3: C1-C2-O4-C5 -179°; C2-O4-C5-S6 176°; O4-C5-S6-C7 -85°; C5-S6-C7-O8 1°; S6-C7-C9-P10 105° | 8.6
- 4: C1-C2-O4-C5 -175°; C2-O4-C5-S6 174°; O4-C5-S6-C7 -80°; C5-S6-C7-O8 -5°; S6-C7-C9-P10 -107° | 14.1
- 5: C1-C2-O4-C5 180°; C2-O4-C5-S6 -87°; O4-C5-S6-C7 -180°; C5-S6-C7-O8 -1°; S6-C7-C9-P10 -106° | 15.7

**CC(=O)N[C@H]1CCCC[C@@H]1Br**

- 1: C1-C2-N4-C5 170°; C2-N4-C5-C6 78°; N4 on C5 equatorial; Br11 on C10 equatorial | 0.0
- 2: C1-C2-N4-C5 -170°; C2-N4-C5-C6 -69°; N4 on C5 equatorial; Br11 on C10 equatorial | 0.5
- 3: C1-C2-N4-C5 -7°; C2-N4-C5-C6 128°; N4 on C5 equatorial; Br11 on C10 equatorial | 12.4
- 4: C1-C2-N4-C5 -171°; C2-N4-C5-C6 -63° | 25.4

**C#CCC[C@](O)(C=C)OC**

- 1: C2-C3-C4-C5 64°; C3-C4-C5-O6 -72°; C4-C5-O6-H16 45°; C4-C5-C7-C8 112°; C4-C5-O9-C10 -179° | 0.0
- 2: C2-C3-C4-C5 -176°; C3-C4-C5-O6 59°; C4-C5-O6-H16 57°; C4-C5-C7-C8 118°; C4-C5-O9-C10 177° | 5.9
- 3: C2-C3-C4-C5 179°; C3-C4-C5-O6 -175°; C4-C5-O6-H16 -171°; C4-C5-C7-C8 -122°; C4-C5-O9-C10 -58° | 6.0
- 4: C2-C3-C4-C5 -80°; C3-C4-C5-O6 47°; C4-C5-O6-H16 34°; C4-C5-C7-C8 112°; C4-C5-O9-C10 180° | 6.4
- 5: C2-C3-C4-C5 176°; C3-C4-C5-O6 179°; C4-C5-O6-H16 50°; C4-C5-C7-C8 107°; C4-C5-O9-C10 180° | 7.7

**C[Si](C)(C)n1cnc2c1C[C@H]2OC(=O)[C@H]1SCN[C@H]2NCC[C@H]21**

- 1: C1-Si2-N5-C6 14°; C10-C11-O12-C13 -74°; C11-O12-C13-O14 3°; O12-C13-C15-S16 100°; hydrogen bond N18-H···O14 2.00 Å | 0.0
- 2: C1-Si2-N5-C6 -103°; C10-C11-O12-C13 174°; C11-O12-C13-O14 7°; O12-C13-C15-S16 89°; hydrogen bond N18-H···O14 2.01 Å | 3.5
- 3: C1-Si2-N5-C6 -19°; C10-C11-O12-C13 -72°; C11-O12-C13-O14 -1°; O12-C13-C15-S16 179°; C13 on C15 equatorial; N20 on C19 equatorial; C22 on C23 axial | 5.8
- 4: C1-Si2-N5-C6 -20°; C10-C11-O12-C13 -73°; C11-O12-C13-O14 4°; O12-C13-C15-S16 103°; hydrogen bond N18-H···O14 2.02 Å | 6.9
- 5: C1-Si2-N5-C6 -25°; C10-C11-O12-C13 176°; C11-O12-C13-O14 9°; O12-C13-C15-S16 -67° | 10.2

**C[Si](C)(C)n1cnc2c1C[C@H]2OC(=O)[C@H]1SCN[C@@H]2NCC[C@H]21**

- 1: C1-Si2-N5-C6 3°; C10-C11-O12-C13 -75°; C11-O12-C13-O14 -1°; O12-C13-C15-S16 -69°; C13 on C15 axial; N20 on C19 equatorial; C22 on C23 equatorial | 0.0
- 2: C1-Si2-N5-C6 -28°; C10-C11-O12-C13 -76°; C11-O12-C13-O14 -3°; O12-C13-C15-S16 -70°; C13 on C15 axial; N20 on C19 equatorial; C22 on C23 equatorial | 0.2
- 3: C1-Si2-N5-C6 136°; C10-C11-O12-C13 -73°; C11-O12-C13-O14 -4°; O12-C13-C15-S16 -68°; C13 on C15 axial; N20 on C19 equatorial; C22 on C23 equatorial | 0.3
- 4: C1-Si2-N5-C6 -38°; C10-C11-O12-C13 -75°; C11-O12-C13-O14 4°; O12-C13-C15-S16 96°; C13 on C15 axial; N20 on C19 equatorial; C22 on C23 equatorial | 0.6
- 5: C1-Si2-N5-C6 0°; C10-C11-O12-C13 55°; C11-O12-C13-O14 -14°; O12-C13-C15-S16 134°; C13 on C15 axial; N20 on C19 equatorial; C22 on C23 equatorial | 6.5